Reaction thermochemistry, computed (isolated molecules, 298.15 K, ±0.03 eV)

reaction	type	heat of reaction (eV)
Fc1nsc(Cl)n1 + hydrogen chloride (Cl) ⇌ Fc1ncsn1 + chlorine (ClCl)	reverse of the chlorination of the aromatic ring	1.131
O=[N+]([O-])c1nc(F)ns1 + water (O) ⇌ Fc1ncsn1 + nitric acid (O[N+](=O)[O-])	reverse of the nitration of the aromatic ring with nitric acid	0.842
CSc1ccc(C)s1 + formamide (NC=O) ⇌ CSc1ccc(C(N)=O)s1 + methane (C)	reverse of the exchange of groups with methane	-0.342
NC(=O)c1ccc(SCCl)s1 + hydrogen chloride (Cl) ⇌ CSc1ccc(C(N)=O)s1 + chlorine (ClCl)	reverse of the chlorination of a saturated carbon	1.167
CS(=O)c1ccc(C(N)=O)s1 + water (O) ⇌ CSc1ccc(C(N)=O)s1 + hydrogen peroxide (OO)	reverse of the oxidation of the sulfur atom with hydrogen peroxide	2.120
CSc1sc(C(N)=O)cc1Cl + hydrogen chloride (Cl) ⇌ CSc1ccc(C(N)=O)s1 + chlorine (ClCl)	reverse of the chlorination of the aromatic ring	1.202
CS(=O)CNS(=O)(=O)c1cccc(C(C)(C)C)c1 + water (O) ⇌ CSCNS(=O)(=O)c1cccc(C(C)(C)C)c1 + hydrogen peroxide (OO)	reverse of the oxidation of the sulfur atom with hydrogen peroxide	2.251
ethane (CC) + CSCNS(=O)(=O)c1cccc(C(C)C)c1 ⇌ CSCNS(=O)(=O)c1cccc(C(C)(C)C)c1 + methane (C)	reverse of the exchange of groups with methane	-0.169
CSC(Cl)NS(=O)(=O)c1cccc(C(C)(C)C)c1 + hydrogen chloride (Cl) ⇌ CSCNS(=O)(=O)c1cccc(C(C)(C)C)c1 + chlorine (ClCl)	reverse of the chlorination of a saturated carbon	1.231
CSCNS(=O)(=O)c1cccc(C(C)(C)C)c1Cl + hydrogen chloride (Cl) ⇌ CSCNS(=O)(=O)c1cccc(C(C)(C)C)c1 + chlorine (ClCl)	reverse of the chlorination of the aromatic ring	0.939
COc1sc(C(Cl)NN)nc1N + hydrogen chloride (Cl) ⇌ COc1sc(CNN)nc1N + chlorine (ClCl)	reverse of the chlorination of a saturated carbon	1.415
CNN + COc1sc(C)nc1N ⇌ COc1sc(CNN)nc1N + methane (C)	reverse of the exchange of groups with methane	-0.218
NNCc1nc(N)c(OCCl)s1 + hydrogen chloride (Cl) ⇌ COc1sc(CNN)nc1N + chlorine (ClCl)	reverse of the chlorination of a saturated carbon	1.321